Calculated geometry and vibrations (isolated molecules, Å, at the energy minimum)

CC(C)/C=C/C(=O)OCB(O)O, C7H13BO4:

25
CC(C)/C=C/C(=O)OCB(O)O C7H13BO4
H -3.0603 -0.9459 3.1967
O 1.5086 2.7159 -4.4284
O 0.2680 0.8043 -3.8536
H 0.2640 0.0891 -3.2016
O 1.4872 1.4785 -1.0287
H 0.4514 1.2237 1.1911
H -2.9797 -0.0360 1.6834
C 0.2891 0.3389 0.5916
O 0.8011 -0.5996 -1.5457
C -2.5788 -0.8940 2.2208
C -0.5205 -1.9922 3.1508
H -0.8282 0.1224 2.9339
B 1.2550 1.6865 -3.5757
H 0.9353 2.6828 -5.1979
H -2.8430 -1.7956 1.6664
H -0.5382 -1.5547 0.3708
C -1.0623 -0.7898 2.3799
C 2.1970 1.5723 -2.2949
H -0.9956 -2.0627 4.1288
H 2.8103 2.4610 -2.1828
H 2.8558 0.7056 -2.3810
C 0.8715 0.3288 -0.7624
H -0.7286 -2.9155 2.6082
C -0.4153 -0.7041 1.0358
H 0.5562 -1.9196 3.2946

Vibrational wavenumbers, cm⁻¹: 29, 43, 58, 91, 111, 138, 183, 225, 237, 242, 253, 280, 331, 386, 410, 422, 446, 513, 594, 647, 731, 742, 790, 798, 858, 885, 896, 935, 952, 963, 977, 1014, 1029, 1050, 1120, 1133, 1167, 1204, 1235, 1287, 1292, 1319, 1347, 1348, 1397, 1402, 1421, 1424, 1466, 1476, 1495, 1497, 1509, 1518, 1708, 1740, 3033, 3034, 3041, 3052, 3107, 3112, 3121, 3123, 3143, 3145, 3196, 3694, 3849
Zero-point energy: 541 kJ/mol
Entropy at 298.15 K (vibrations below 60 cm^-1 counted as 60): 485.3 J/(mol K)
Rotational constants (GHz): 2.592, 0.319, 0.309

CC(C)/C=C\C(=O)OCB(O)O, C7H13BO4:

25
CC(C)/C=C\C(=O)OCB(O)O C7H13BO4
H 0.1646 3.3844 -1.0500
H 0.4535 -4.8898 -2.6609
H 0.8520 1.7972 -1.4184
C -0.5468 -0.8687 0.1856
C -1.4471 0.2884 0.3316
H 1.0116 1.2676 0.9758
H 1.1663 -1.8918 -1.3732
C -1.0440 1.5487 0.5390
O -1.2463 -2.0021 0.1509
B 0.2014 -3.5461 -1.2980
H 1.8299 3.0179 -0.5940
O 0.6669 -0.8271 0.0923
H 0.2513 -3.2230 0.9040
C 0.8278 2.5991 -0.6829
H -2.5009 0.0609 0.2632
H 1.3978 3.5748 1.8303
O -0.0426 -4.7660 -1.8483
H -0.2628 4.0131 1.4304
C -0.4925 -3.2447 0.1048
C 0.3861 3.1852 1.7225
O 1.0246 -2.6737 -1.9242
C 0.3516 2.0774 0.6743
H 0.0562 2.8234 2.6957
H -1.8277 2.2991 0.6066
H -1.2309 -4.0041 0.3428

Vibrational wavenumbers, cm⁻¹: 21, 33, 52, 70, 106, 166, 214, 231, 241, 250, 266, 282, 347, 374, 415, 437, 454, 543, 617, 667, 727, 732, 776, 794, 837, 847, 893, 933, 945, 959, 978, 1015, 1022, 1046, 1115, 1138, 1152, 1196, 1246, 1273, 1288, 1330, 1346, 1352, 1399, 1419, 1423, 1452, 1467, 1478, 1493, 1498, 1510, 1517, 1693, 1734, 3029, 3031, 3053, 3093, 3102, 3117, 3118, 3125, 3131, 3144, 3204, 3708, 3850
Zero-point energy: 541 kJ/mol
Entropy at 298.15 K (vibrations below 60 cm^-1 counted as 60): 482.6 J/(mol K)
Rotational constants (GHz): 2.275, 0.390, 0.356

CN1CO[C@@]2(C)N[C@@H](NC(=O)NC3CCCC3)O[C@@H]2[C@@H](N(C)C)C1, C16H31N5O3:

55
CN1CO[C@@]2(C)N[C@@H](NC(=O)NC3CCCC3)O[C@@H]2[C@@H](N(C)C)C1 C16H31N5O3
H 3.6052 1.5618 -0.2282
N -0.1449 -1.4732 -1.9365
H -2.2118 -1.5349 -1.8351
H 4.8460 0.5830 -1.0362
C -0.8260 2.0774 -2.5176
H -1.5802 -0.4484 -3.0933
H -2.7929 -1.0054 0.9665
H -1.1021 0.7209 1.4002
H 3.8648 1.7116 -1.9748
C 0.1662 2.7622 0.4406
H 0.5675 0.1126 -0.0420
N -1.0551 2.1558 -0.0666
H 0.2698 3.8127 0.1619
O 1.2235 2.0676 -0.2118
C -2.9439 -0.8763 3.1436
H -0.5194 -2.9432 -3.4476
H 2.1365 -1.7964 -0.5366
H 2.5933 -0.5417 0.6289
H -3.0742 -2.5603 1.7264
H -1.0130 -3.3699 -1.7955
C 3.8485 1.0100 -1.1416
O 0.8902 1.5301 3.6876
H 0.8996 3.3832 2.2532
N -0.4839 0.5316 2.1770
H -1.8428 2.4512 -2.6391
H 3.8442 -1.4703 -0.2091
C 0.9216 -0.7817 -2.6664
C -1.0245 -1.8239 1.9256
H -1.7701 2.8408 -0.2632
C 0.2494 1.5627 2.6502
H 0.5409 -0.4182 -3.6322
C -0.7305 1.3166 -1.2030
C 0.6863 0.8855 -0.7998
H -0.8013 -2.7933 2.3731
H -0.5316 -1.7770 0.9538
H 0.4368 -0.9252 3.3057
C -0.2548 -2.8557 -2.3837
N 2.9170 -0.0686 -1.4323
N 0.2258 2.7363 1.8736
H -1.4991 -1.6075 4.5949
H -3.7113 -1.4096 3.7014
H 1.7074 -1.5009 -2.8887
C 1.6020 0.3718 -1.8987
O -1.6398 0.2302 -1.1431
C -2.5479 -1.6134 1.8376
H -0.1368 2.9211 -2.4951
C -1.6437 -0.7377 3.9509
H 0.6974 -3.3590 -2.2304
C 2.8631 -1.0119 -0.3274
H -1.6057 0.1536 4.5738
C -1.4304 -0.8146 -2.0645
H 1.7911 1.1884 -2.5988
H -3.3463 0.1090 2.9102
C -0.5480 -0.7349 2.8848
H -0.5818 1.4656 -3.3828

Vibrational wavenumbers, cm⁻¹: 18, 28, 30, 54, 67, 74, 82, 84, 92, 113, 145, 173, 185, 219, 232, 234, 235, 247, 258, 270, 278, 286, 300, 314, 363, 372, 387, 397, 416, 429, 445, 463, 479, 508, 539, 563, 585, 617, 636, 651, 658, 675, 695, 712, 744, 794, 796, 816, 824, 836, 881, 893, 898, 909, 912, 934, 939, 955, 972, 996, 1013, 1023, 1028, 1050, 1060, 1062, 1066, 1076, 1077, 1100, 1102, 1103, 1123, 1124, 1153, 1159, 1162, 1182, 1192, 1195, 1200, 1219, 1219, 1236, 1246, 1252, 1254, 1272, 1283, 1301, 1304, 1312, 1317, 1322, 1325, 1350, 1353, 1354, 1356, 1371, 1383, 1386, 1395, 1410, 1422, 1433, 1438, 1445, 1454, 1468, 1473, 1485, 1487, 1490, 1492, 1498, 1499, 1500, 1502, 1502, 1512, 1516, 1519, 1524, 1527, 1532, 1578, 1760, 2931, 2952, 2958, 2962, 3004, 3043, 3044, 3045, 3048, 3053, 3053, 3065, 3070, 3076, 3081, 3087, 3100, 3102, 3103, 3107, 3112, 3113, 3114, 3117, 3121, 3122, 3130, 3137, 3532, 3570, 3599
Zero-point energy: 1285 kJ/mol
Entropy at 298.15 K (vibrations below 60 cm^-1 counted as 60): 677.4 J/(mol K)
Rotational constants (GHz): 0.311, 0.216, 0.183

CN1CO[C@@]2(C)N[C@@H](NC(=O)NC3CCCC3)O[C@@H]2[C@H](N(C)C)C1, C16H31N5O3:

55
CN1CO[C@@]2(C)N[C@@H](NC(=O)NC3CCCC3)O[C@@H]2[C@H](N(C)C)C1 C16H31N5O3
H -1.4694 0.9462 -4.6625
H 2.7884 3.1854 6.2794
C 3.6829 0.1257 5.2019
C -0.2145 -0.7991 0.6097
H 0.1925 0.7379 -4.1451
N 0.9663 -0.5103 1.3602
H 3.6544 2.8149 4.7942
H 1.5925 -0.4463 5.2440
N -2.6495 0.6979 -2.2356
O -0.1161 -0.2632 3.3606
H 3.9179 -0.8689 5.5754
H 0.9891 1.6897 5.7161
C -0.4095 -0.1542 -1.5971
N 0.0358 -1.9216 -0.2765
H -2.6650 -1.5452 -0.6269
C -1.0702 -1.2213 -5.7451
H 2.9050 0.1461 2.7040
H -3.3375 -0.2004 -3.9981
H -1.1943 -2.2791 -5.9664
C -3.5478 0.6642 -3.3716
C -0.8370 0.3839 -3.9796
H 4.3709 0.3394 4.3777
H 0.6487 -0.0509 -1.8745
C -1.2173 0.7284 -2.5405
N 2.1570 -0.1625 3.3021
H 4.8372 1.4785 6.4860
C 2.2381 0.2361 4.6960
H 1.0615 -1.1778 -3.6964
H -0.1999 -0.8463 -6.3031
C -3.0148 1.7812 -1.3381
C -2.1481 -2.0907 -1.4133
C -0.6935 -1.6643 -1.5167
H -3.5118 1.5742 -3.9924
H -4.5655 0.5675 -2.9948
H -0.2437 -2.7956 0.1485
H -1.0244 -0.9295 1.3267
C 0.9206 -0.3016 2.7223
H 0.3795 -2.6284 -4.4530
H -2.1544 -3.1592 -1.1888
H 1.8263 -0.8229 0.9431
C 1.8045 1.6963 4.9941
H -4.0516 1.6570 -1.0270
H 3.3050 0.9343 7.1674
C 3.8046 1.2336 6.2433
H -2.3819 1.7601 -0.4564
H -2.9174 2.7675 -1.8211
C 3.0404 2.3832 5.5880
H -0.8413 1.7519 -2.3845
H -2.6641 -1.9262 -2.3535
N -0.9456 -1.0344 -4.3063
O -0.0894 -2.4358 -2.5404
O -0.5830 0.2699 -0.2551
H 1.4291 2.1840 4.0963
C 0.1625 -1.8078 -3.7735
H -1.9522 -0.6920 -6.1027

Vibrational wavenumbers, cm⁻¹: 1, 11, 17, 24, 56, 70, 73, 79, 103, 108, 133, 153, 174, 213, 222, 229, 238, 251, 277, 284, 309, 318, 320, 331, 347, 350, 358, 374, 401, 423, 436, 458, 464, 483, 488, 499, 542, 565, 588, 617, 624, 669, 688, 742, 748, 771, 778, 814, 820, 868, 874, 882, 898, 923, 941, 947, 955, 963, 971, 997, 1023, 1030, 1038, 1042, 1061, 1063, 1075, 1081, 1095, 1099, 1106, 1122, 1129, 1133, 1146, 1160, 1172, 1181, 1189, 1193, 1200, 1203, 1218, 1244, 1247, 1249, 1260, 1271, 1285, 1299, 1309, 1320, 1327, 1338, 1340, 1348, 1358, 1365, 1366, 1382, 1384, 1396, 1409, 1412, 1416, 1427, 1437, 1439, 1441, 1468, 1473, 1479, 1490, 1493, 1495, 1498, 1500, 1502, 1503, 1507, 1511, 1516, 1517, 1518, 1525, 1532, 1550, 1757, 2923, 2928, 2935, 2940, 2950, 2957, 2981, 3018, 3035, 3037, 3043, 3066, 3073, 3079, 3080, 3091, 3094, 3101, 3105, 3107, 3111, 3113, 3121, 3123, 3124, 3129, 3155, 3165, 3546, 3611, 3627
Zero-point energy: 1282 kJ/mol
Entropy at 298.15 K (vibrations below 60 cm^-1 counted as 60): 688.0 J/(mol K)
Rotational constants (GHz): 0.571, 0.091, 0.086

CN1CO[C@@]2(C)N[C@@H](NC(=O)NC3CCCC3)O[C@H]2[C@@H](N(C)C)C1, C16H31N5O3:

55
CN1CO[C@@]2(C)N[C@@H](NC(=O)NC3CCCC3)O[C@H]2[C@@H](N(C)C)C1 C16H31N5O3
C 2.8095 -2.8263 0.8321
H -1.7899 -0.5078 -1.2068
O 3.9504 -1.7213 -1.4537
H 3.4606 -3.4909 0.2712
H 1.2778 -1.5091 0.1674
H 4.1743 -1.2068 1.3737
C -1.5887 -0.5894 1.7464
H -4.1870 -0.6841 1.5294
N -2.4586 0.3990 1.1327
H -1.3200 -1.4111 1.0648
H -2.4334 3.9628 -0.6995
H -2.0986 -1.0202 2.6075
N -0.4766 3.3361 -0.0867
H -3.5400 -0.9960 -0.0842
H -2.0819 1.4433 -4.2111
C 2.4664 -1.4423 2.7586
H -1.8153 4.6477 0.8165
H -3.1208 1.3019 -2.7848
H 2.2709 -4.4651 2.1008
N 2.0918 -0.4859 -1.9030
H 0.1058 1.6686 0.9877
C -2.2302 0.9090 -3.2760
C 1.7960 -3.5688 1.7038
O 0.1446 -0.0305 -0.6986
H 1.5190 -3.1041 3.8172
C -3.6901 -0.2176 0.6798
H 0.8732 1.1584 -3.1238
H 0.9176 2.3005 -1.1858
C -1.8125 1.2049 0.0968
H 0.9274 -3.8870 1.1292
C -1.0167 1.0996 -2.3939
N 2.1082 -1.9949 -0.1367
H -2.6113 1.7920 -0.3639
C 0.1046 3.0103 -1.3432
H -1.1643 5.1882 -0.7345
H 0.2512 -1.4796 -2.1266
H 0.4229 -2.2300 2.7746
C -0.8182 2.1867 0.7341
H 0.4852 3.9208 -1.8012
H 2.8355 -1.1273 3.7325
N 0.1799 0.4399 -2.9539
H -1.2689 2.5477 1.6581
C -1.5366 4.3246 -0.1850
H 4.2454 -2.6310 2.4158
C -1.1779 0.3863 -1.0287
H -2.3725 -0.1479 -3.4917
C 2.8015 -1.4387 -1.1675
H -0.6694 -0.1223 2.0935
C 3.5750 -1.9798 1.8504
H 2.0067 -0.5677 2.2939
H -4.3532 0.5431 0.2699
H 2.5463 -0.3083 -2.7850
O -0.8251 2.4953 -2.3195
C 1.4448 -2.5971 2.8567
C 0.6653 -0.4781 -1.9496

Vibrational wavenumbers, cm⁻¹: 20, 22, 32, 56, 68, 80, 83, 88, 101, 132, 141, 175, 186, 206, 215, 228, 231, 247, 250, 260, 262, 276, 293, 310, 341, 371, 383, 414, 423, 430, 443, 463, 478, 498, 501, 550, 577, 596, 618, 638, 660, 681, 699, 715, 739, 777, 786, 796, 837, 849, 859, 888, 900, 914, 916, 922, 937, 944, 967, 984, 996, 1011, 1020, 1028, 1062, 1065, 1069, 1072, 1091, 1098, 1100, 1106, 1124, 1135, 1140, 1157, 1162, 1182, 1192, 1192, 1196, 1214, 1228, 1234, 1242, 1252, 1270, 1288, 1291, 1311, 1317, 1319, 1329, 1329, 1341, 1350, 1356, 1356, 1357, 1371, 1390, 1398, 1403, 1411, 1419, 1421, 1431, 1446, 1459, 1464, 1473, 1477, 1487, 1488, 1488, 1490, 1495, 1496, 1500, 1502, 1503, 1506, 1509, 1522, 1523, 1526, 1579, 1769, 2939, 2945, 2977, 2988, 2996, 3040, 3045, 3046, 3048, 3058, 3060, 3062, 3069, 3070, 3075, 3080, 3095, 3107, 3114, 3117, 3119, 3121, 3121, 3124, 3125, 3127, 3130, 3146, 3529, 3574, 3608
Zero-point energy: 1284 kJ/mol
Entropy at 298.15 K (vibrations below 60 cm^-1 counted as 60): 679.7 J/(mol K)
Rotational constants (GHz): 0.346, 0.172, 0.145

C[S@@](=O)[C@@H](Cc1ccncc1)N=O, C8H10N2O2S:

23
C[S@@](=O)[C@@H](Cc1ccncc1)N=O C8H10N2O2S
C -0.1350 -0.4040 -3.1368
C -0.3311 1.7456 -1.5041
H 2.4322 -0.4052 2.6228
O -1.6381 -0.0604 2.9855
C -0.0769 0.2782 1.3980
H -1.8396 -0.5292 0.5143
H 0.6608 1.0752 1.2901
H 1.2407 -1.4796 3.4235
O -0.1406 -2.3858 1.1784
N -0.4830 0.2539 2.8209
C 1.8648 -1.3312 2.5482
N 0.2541 0.7765 -3.6237
H 0.4605 2.7796 -3.2119
H -1.8437 1.2203 0.6881
C -0.7332 0.5102 -1.0027
C 0.1486 1.8264 -2.8048
H 2.5389 -2.1729 2.4109
H -0.0473 -1.2469 -3.8099
H -0.9235 -1.5734 -1.5127
S 0.8474 -1.2929 1.0652
C -0.6295 -0.5884 -1.8505
H -0.3986 2.6393 -0.8970
C -1.2278 0.3647 0.4082

Vibrational wavenumbers, cm⁻¹: 36, 46, 63, 74, 96, 174, 200, 225, 241, 271, 332, 348, 384, 391, 444, 514, 577, 582, 678, 692, 723, 755, 821, 851, 891, 903, 928, 953, 982, 988, 1006, 1009, 1072, 1092, 1112, 1117, 1146, 1209, 1238, 1246, 1272, 1296, 1338, 1361, 1377, 1447, 1449, 1472, 1485, 1532, 1574, 1611, 1649, 3054, 3063, 3081, 3125, 3155, 3168, 3174, 3177, 3185, 3192
Zero-point energy: 458 kJ/mol
Entropy at 298.15 K (vibrations below 60 cm^-1 counted as 60): 476.8 J/(mol K)
Rotational constants (GHz): 1.356, 0.444, 0.394